Acidities, calculated (gas phase, 298.15 K, machine-learned potential, ±0.02 eV)

CC(CN)NC(=O)c1ccccc1:

| ion formed | atom | deprotonation enthalpy (eV) |
| --- | --- | --- |
| CC(CN)[N-]C(=O)c1ccccc1 | N | 15.151 |

CC(C)(C)C(=O)C=CCO:

| ion formed | atom | deprotonation enthalpy (eV) |
| --- | --- | --- |
| CC(C)(C)C(=O)C=CC[O-] | O | 15.781 |